**Bond dissociation enthalpy by substituent, calculated (isolated molecules, 298.15 K, machine-learned potential, ±2 kJ/mol)**

substituent	molecule	product	bond dissociation enthalpy (kJ/mol)
formyl	C=Cc1cccc2cc(C=O)[nH]c12	C=Cc1[c]ccc2cc(C=O)[nH]c12 + [H]	471.6
cyclopropyl	C=Cc1cccc2cc(C3CC3)[nH]c12	C=Cc1[c]ccc2cc(C3CC3)[nH]c12 + [H]	472.1
ethyl	C=Cc1cccc2cc(CC)[nH]c12	C=Cc1[c]ccc2cc(CC)[nH]c12 + [H]	473.4
isopropyl	C=Cc1cccc2cc(C(C)C)[nH]c12	C=Cc1[c]ccc2cc(C(C)C)[nH]c12 + [H]	473.4
mercapto	C=Cc1cccc2cc(S)[nH]c12	C=Cc1[c]ccc2cc(S)[nH]c12 + [H]	473.5
bromo	C=Cc1cccc2cc(Br)[nH]c12	C=Cc1[c]ccc2cc(Br)[nH]c12 + [H]	474.0
methylsulfonyl	C=Cc1cccc2cc(S(C)(=O)=O)[nH]c12	C=Cc1[c]ccc2cc(S(C)(=O)=O)[nH]c12 + [H]	474.0
hydroxy	C=Cc1cccc2cc(O)[nH]c12	C=Cc1[c]ccc2cc(O)[nH]c12 + [H]	474.2